Conformers (calculated, gas phase, atoms numbered as in the SMILES, hydrogens last, machine-learned potential, ±0.4 kJ/mol)

NN[C@@H]1CCCC[C@@H](S)C[C@@H]1CCO

| conformer | shape | relative energy (kJ/mol) |
| --- | --- | --- |
| 1 | H15-N1-N2-C3 162°; N1-N2-C3-C4 -63°; C7-C8-S9-H28 -164°; C10-C11-C12-C13 168°; C11-C12-C13-O14 84° | 0.00 |
| 2 | H15-N1-N2-C3 152°; N1-N2-C3-C4 55°; C7-C8-S9-H28 175°; C10-C11-C12-C13 178°; C11-C12-C13-O14 -52° | 3.32 |
| 3 | H15-N1-N2-C3 32°; N1-N2-C3-C4 -63°; C7-C8-S9-H28 -64°; C10-C11-C12-C13 -179°; C11-C12-C13-O14 -170° | 8.85 |
| 4 | H15-N1-N2-C3 -36°; N1-N2-C3-C4 -66°; C7-C8-S9-H28 -62°; C10-C11-C12-C13 168°; C11-C12-C13-O14 75°; hydrogen bond N2-H···O14 2.18 Å | 9.90 |
| 5 | H15-N1-N2-C3 86°; N1-N2-C3-C4 -69°; C7-C8-S9-H28 -173°; C10-C11-C12-C13 157°; C11-C12-C13-O14 -67° | 10.32 |

NN[C@@H]1CCCC[C@@H](S)C[C@H]1CCO

| conformer | shape | relative energy (kJ/mol) |
| --- | --- | --- |
| 1 | H15-N1-N2-C3 -86°; N1-N2-C3-C4 -72°; C7-C8-S9-H28 -176°; C10-C11-C12-C13 67°; C11-C12-C13-O14 80°; hydrogen bond N2-H···O14 2.26 Å | 0.00 |
| 2 | H15-N1-N2-C3 87°; N1-N2-C3-C4 62°; C7-C8-S9-H28 -59°; C10-C11-C12-C13 68°; C11-C12-C13-O14 -170° | 5.95 |
| 3 | H15-N1-N2-C3 -157°; N1-N2-C3-C4 67°; C7-C8-S9-H28 73°; C10-C11-C12-C13 -81°; C11-C12-C13-O14 -68° | 7.38 |
| 4 | H15-N1-N2-C3 84°; N1-N2-C3-C4 64°; C7-C8-S9-H28 178°; C10-C11-C12-C13 -82°; C11-C12-C13-O14 -64° | 7.46 |
| 5 | H15-N1-N2-C3 83°; N1-N2-C3-C4 -160°; C7-C8-S9-H28 -172°; C10-C11-C12-C13 75°; C11-C12-C13-O14 -61° | 12.82 |

NN[C@@H]1CCCC[C@H](S)C[C@H]1CCO

| conformer | shape | relative energy (kJ/mol) |
| --- | --- | --- |
| 1 | H15-N1-N2-C3 -84°; N1-N2-C3-C4 60°; C7-C8-S9-H28 51°; C10-C11-C12-C13 -149°; C11-C12-C13-O14 -67° | 0.00 |
| 2 | H15-N1-N2-C3 -72°; N1-N2-C3-C4 -60°; C7-C8-S9-H28 -180°; C10-C11-C12-C13 -150°; C11-C12-C13-O14 -66° | 6.11 |
| 3 | H15-N1-N2-C3 -177°; N1-N2-C3-C4 -58°; C7-C8-S9-H28 49°; C10-C11-C12-C13 80°; C11-C12-C13-O14 79° | 9.16 |
| 4 | H15-N1-N2-C3 89°; N1-N2-C3-C4 -160°; C7-C8-S9-H28 170°; C10-C11-C12-C13 -152°; C11-C12-C13-O14 -175° | 15.24 |
| 5 | H15-N1-N2-C3 28°; N1-N2-C3-C4 -161°; C7-C8-S9-H28 -67°; C10-C11-C12-C13 -167°; C11-C12-C13-O14 53° | 15.38 |

NN[C@@H]1CCCC[C@@H]1C(=O)Nc1cccc(C(F)F)c1

| conformer | shape | relative energy (kJ/mol) |
| --- | --- | --- |
| 1 | H21-N1-N2-C3 -159°; N1-N2-C3-C4 -166°; C7-C8-C9-O10 25°; C8-C9-N11-C12 179°; C9-N11-C12-C13 6°; N2 on C3 equatorial; C9 on C8 axial | 0.00 |
| 2 | H21-N1-N2-C3 87°; N1-N2-C3-C4 -64°; C7-C8-C9-O10 76°; C8-C9-N11-C12 178°; C9-N11-C12-C13 9°; N2 on C3 axial; C9 on C8 equatorial | 7.36 |
| 3 | H21-N1-N2-C3 145°; N1-N2-C3-C4 -158°; C7-C8-C9-O10 -30°; C8-C9-N11-C12 170°; C9-N11-C12-C13 -169°; N2 on C3 axial; C9 on C8 equatorial; hydrogen bond N1-H···O10 2.29 Å | 14.10 |
| 4 | H21-N1-N2-C3 -97°; N1-N2-C3-C4 -159°; C7-C8-C9-O10 -30°; C8-C9-N11-C12 172°; C9-N11-C12-C13 18°; N2 on C3 axial; C9 on C8 equatorial; hydrogen bond N1-H···O10 2.29 Å | 15.02 |
| 5 | H21-N1-N2-C3 -88°; N1-N2-C3-C4 -68°; C7-C8-C9-O10 -106°; C8-C9-N11-C12 -177°; C9-N11-C12-C13 -3°; N2 on C3 axial; C9 on C8 equatorial; hydrogen bond N2-H···O10 2.08 Å | 16.14 |

NN[C@@H]1CCCC[C@H]1C(=O)Nc1cccc(C(F)F)c1

| conformer | shape | relative energy (kJ/mol) |
| --- | --- | --- |
| 1 | H21-N1-N2-C3 164°; N1-N2-C3-C4 64°; C7-C8-C9-O10 39°; C8-C9-N11-C12 -174°; C9-N11-C12-C13 169°; N2 on C3 equatorial; C9 on C8 equatorial | 0.00 |
| 2 | H21-N1-N2-C3 33°; N1-N2-C3-C4 -140°; C7-C8-C9-O10 27°; C8-C9-N11-C12 -173°; C9-N11-C12-C13 152°; N2 on C3 equatorial; C9 on C8 equatorial | 1.65 |
| 3 | H21-N1-N2-C3 -32°; N1-N2-C3-C4 -68°; C7-C8-C9-O10 84°; C8-C9-N11-C12 176°; C9-N11-C12-C13 4°; N2 on C3 equatorial; C9 on C8 equatorial | 4.75 |
| 4 | H21-N1-N2-C3 -33°; N1-N2-C3-C4 -68°; C7-C8-C9-O10 89°; C8-C9-N11-C12 175°; C9-N11-C12-C13 6°; N2 on C3 equatorial; C9 on C8 equatorial | 7.59 |
| 5 | H21-N1-N2-C3 -63°; N1-N2-C3-C4 -129°; C7-C8-C9-O10 16°; C8-C9-N11-C12 -171°; C9-N11-C12-C13 -16°; N2 on C3 equatorial; C9 on C8 equatorial | 13.49 |

NN[C@@H]1CCCC[C@H]1CC(=O)c1ccccc1

| conformer | shape | relative energy (kJ/mol) |
| --- | --- | --- |
| 1 | H18-N1-N2-C3 -154°; N1-N2-C3-C4 -66°; C7-C8-C9-C10 -76°; C8-C9-C10-O11 102°; C9-C10-C12-C13 170°; N2 on C3 equatorial; C9 on C8 equatorial | 0.00 |
| 2 | H18-N1-N2-C3 87°; N1-N2-C3-C4 -70°; C7-C8-C9-C10 -68°; C8-C9-C10-O11 -13°; C9-C10-C12-C13 5°; N2 on C3 equatorial; C9 on C8 equatorial | 4.49 |
| 3 | H18-N1-N2-C3 23°; N1-N2-C3-C4 -144°; C7-C8-C9-C10 66°; C8-C9-C10-O11 0°; C9-C10-C12-C13 179°; N2 on C3 equatorial; C9 on C8 equatorial | 4.99 |
| 4 | H18-N1-N2-C3 -29°; N1-N2-C3-C4 -71°; C7-C8-C9-C10 -72°; C8-C9-C10-O11 -10°; C9-C10-C12-C13 5°; N2 on C3 axial; C9 on C8 axial | 5.80 |
| 5 | H18-N1-N2-C3 -29°; N1-N2-C3-C4 -70°; C7-C8-C9-C10 -173°; C8-C9-C10-O11 -103°; C9-C10-C12-C13 7°; N2 on C3 axial; C9 on C8 axial | 6.06 |